Conformers (computed, gas phase, atoms numbered as in the SMILES, hydrogens last, ±0.1 kcal/mol)

**COc1ccc(S(C)(=O)=O)[nH]1**

| conformer | shape | ΔE (kcal/mol) |
| --- | --- | --- |
| 1 | C1-O2-C3-C4 -2°; C5-C6-S7-C8 -83° | 0.00 |
| 2 | C1-O2-C3-C4 -174°; C5-C6-S7-C8 -82° | 2.81 |

**NCc1nc(Cl)sc1OC(=O)[C@]1(Cl)[C@H](CN)CN[C@H]1Br**

| conformer | shape | ΔE (kcal/mol) |
| --- | --- | --- |
| 1 | H21-N1-C2-C3 63°; N1-C2-C3-N4 -71°; S7-C8-O9-C10 112°; C8-O9-C10-O11 3°; O9-C10-C12-Cl13 55° | 0.00 |
| 2 | H21-N1-C2-C3 175°; N1-C2-C3-N4 -58°; S7-C8-O9-C10 -69°; C8-O9-C10-O11 -5°; O9-C10-C12-Cl13 32° | 0.02 |
| 3 | H21-N1-C2-C3 173°; N1-C2-C3-N4 -56°; S7-C8-O9-C10 -110°; C8-O9-C10-O11 -3°; O9-C10-C12-Cl13 -92° | 0.62 |
| 4 | H21-N1-C2-C3 56°; N1-C2-C3-N4 -63°; S7-C8-O9-C10 -69°; C8-O9-C10-O11 6°; O9-C10-C12-Cl13 -111° | 2.28 |

**NCc1nc(Cl)sc1OC(=O)[C@]1(Cl)[C@H](CN)CN[C@@H]1Br**

| conformer | shape | ΔE (kcal/mol) |
| --- | --- | --- |
| 1 | H21-N1-C2-C3 61°; N1-C2-C3-N4 -89°; S7-C8-O9-C10 25°; C8-O9-C10-O11 -19°; O9-C10-C12-Cl13 68°; hydrogen bond N16-H···N1 2.28 Å | 0.00 |
| 2 | H21-N1-C2-C3 54°; N1-C2-C3-N4 -55°; S7-C8-O9-C10 -111°; C8-O9-C10-O11 -6°; O9-C10-C12-Cl13 -72°; hydrogen bond N16-H···O11 2.14 Å | 0.41 |
| 3 | H21-N1-C2-C3 62°; N1-C2-C3-N4 56°; S7-C8-O9-C10 105°; C8-O9-C10-O11 3°; O9-C10-C12-Cl13 -26° | 1.19 |
| 4 | H21-N1-C2-C3 174°; N1-C2-C3-N4 -51°; S7-C8-O9-C10 -113°; C8-O9-C10-O11 -4°; O9-C10-C12-Cl13 -76° | 1.84 |
| 5 | H21-N1-C2-C3 51°; N1-C2-C3-N4 92°; S7-C8-O9-C10 -32°; C8-O9-C10-O11 5°; O9-C10-C12-Cl13 -167° | 2.54 |

**C=C(/C=C/NC(C)=O)c1ccc(C(F)(F)F)cc1**

| conformer | shape | ΔE (kcal/mol) |
| --- | --- | --- |
| 1 | C1-C2-C3-C4 179°; C3-C4-N5-C6 179°; C4-N5-C6-C7 -177°; C1-C2-C9-C10 -87°; C11-C12-C13-F14 -149° | 0.00 |
| 2 | C1-C2-C3-C4 180°; C3-C4-N5-C6 -179°; C4-N5-C6-C7 178°; C1-C2-C9-C10 -90°; C11-C12-C13-F14 -89° | 0.05 |
| 3 | C1-C2-C3-C4 171°; C3-C4-N5-C6 -179°; C4-N5-C6-C7 0°; C1-C2-C9-C10 122°; C11-C12-C13-F14 50° | 0.28 |
| 4 | C1-C2-C3-C4 -180°; C3-C4-N5-C6 -2°; C4-N5-C6-C7 -177°; C1-C2-C9-C10 -91°; C11-C12-C13-F14 -88° | 1.31 |
| 5 | C1-C2-C3-C4 -179°; C3-C4-N5-C6 1°; C4-N5-C6-C7 178°; C1-C2-C9-C10 -92°; C11-C12-C13-F14 -29° | 1.37 |

**C=C(/C=C\NC(C)=O)c1ccc(C(F)(F)F)cc1**

| conformer | shape | ΔE (kcal/mol) |
| --- | --- | --- |
| 1 | C1-C2-C3-C4 177°; C3-C4-N5-C6 -179°; C4-N5-C6-C7 178°; C1-C2-C9-C10 96°; C11-C12-C13-F14 -28° | 0.00 |
| 2 | C1-C2-C3-C4 45°; C3-C4-N5-C6 177°; C4-N5-C6-C7 -175°; C1-C2-C9-C10 -147°; C11-C12-C13-F14 -126° | 0.27 |
| 3 | C1-C2-C3-C4 -46°; C3-C4-N5-C6 -176°; C4-N5-C6-C7 179°; C1-C2-C9-C10 -34°; C11-C12-C13-F14 15° | 0.32 |
| 4 | C1-C2-C3-C4 -155°; C3-C4-N5-C6 180°; C4-N5-C6-C7 0°; C1-C2-C9-C10 -130°; C11-C12-C13-F14 -21° | 1.93 |

**CO[C@H](O)[C@H](O)CB(O)O**

| conformer | shape | ΔE (kcal/mol) |
| --- | --- | --- |
| 1 | C1-O2-C3-O4 -63°; O2-C3-O4-H15 -83°; O2-C3-C5-O6 78°; C3-C5-O6-H17 -85°; C3-C5-C7-B8 66°; hydrogen bond O4-H···O6 2.08 Å; hydrogen bond O6-H···O9 1.95 Å | 0.00 |
| 2 | C1-O2-C3-O4 -63°; O2-C3-O4-H15 -78°; O2-C3-C5-O6 64°; C3-C5-O6-H17 -63°; C3-C5-C7-B8 179°; hydrogen bond O4-H···O6 2.24 Å | 5.07 |
| 3 | C1-O2-C3-O4 -65°; O2-C3-O4-H15 -154°; O2-C3-C5-O6 170°; C3-C5-O6-H17 79°; C3-C5-C7-B8 -70°; hydrogen bond O4-H···O6 2.15 Å | 5.36 |